Effects of one substituent (calculated, gas phase, 298.15 K, ±3 kJ/mol)

**Bond dissociation enthalpy**

substituent	molecule	product	bond dissociation enthalpy (kJ/mol)
tert-butyl	CC1CCN(C(C)(C)C)C1	CC1[CH]CN(C(C)(C)C)C1 + [H]	407
methylthio	CSN1CCC(C)C1	CSN1C[CH]C(C)C1 + [H]	408
amino	CC1CCN(N)C1	CC1[CH]CN(N)C1 + [H]	409
methyl	CC1CCN(C)C1	CC1[CH]CN(C)C1 + [H]	409
benzyl	CC1CCN(Cc2ccccc2)C1	CC1[CH]CN(Cc2ccccc2)C1 + [H]	409
ethynyl	C#CN1CCC(C)C1	C#CN1C[CH]C(C)C1 + [H]	411
phenyl	CC1CCN(c2ccccc2)C1	CC1[CH]CN(c2ccccc2)C1 + [H]	413
acetyl	CC(=O)N1CCC(C)C1	CC(=O)N1C[CH]C(C)C1 + [H]	416

**Imine formation with methylamine with CN**

substituent	molecule	product	reaction enthalpy (kJ/mol)
trifluoromethyl	CC(=O)OCC(=O)CC(F)(F)F	CN=C(COC(C)=O)CC(F)(F)F + O	-9
cyano	CC(=O)OCC(=O)CC#N	CN=C(CC#N)COC(C)=O + O	-8
benzyl	CC(=O)OCC(=O)CCc1ccccc1	CN=C(CCc1ccccc1)COC(C)=O + O	-7
4-methoxyphenyl	COc1ccc(CC(=O)COC(C)=O)cc1	CN=C(COC(C)=O)Cc1ccc(OC)cc1 + O	-6
methylsulfonyloxy	CC(=O)OCC(=O)COS(C)(=O)=O	CN=C(COC(C)=O)COS(C)(=O)=O + O	-3
H	CC(=O)COC(C)=O	CN=C(C)COC(C)=O + O	0
ethyl	CCCC(=O)COC(C)=O	CCCC(COC(C)=O)=NC + O	2
aminomethyl	CC(=O)OCC(=O)CCN	CN=C(CCN)COC(C)=O + O	7

**Proton affinity**

substituent	molecule	product	proton affinity (kJ/mol)
H	COC(=O)c1cccc(O)c1	C[OH+]C(=O)c1cccc(O)c1	757
hydroxy	O=C(OCO)c1cccc(O)c1	O=C([OH+]CO)c1cccc(O)c1	758
methylsulfonyl	CS(=O)(=O)COC(=O)c1cccc(O)c1	CS(=O)(=O)C[OH+]C(=O)c1cccc(O)c1	763
ethyl	CCCOC(=O)c1cccc(O)c1	CCC[OH+]C(=O)c1cccc(O)c1	774
methylthio	CSCOC(=O)c1cccc(O)c1	CSC[OH+]C(=O)c1cccc(O)c1	774
formyl	O=CCOC(=O)c1cccc(O)c1	O=CC[OH+]C(=O)c1cccc(O)c1	782
carboxy	O=C(O)COC(=O)c1cccc(O)c1	O=C(O)C[OH+]C(=O)c1cccc(O)c1	783
acetoxy	CC(=O)OCOC(=O)c1cccc(O)c1	CC(=O)OC[OH+]C(=O)c1cccc(O)c1	785